## Conformers (computed, gas phase, atoms numbered as in the SMILES, hydrogens last, ±0.1 kcal/mol)

### CN[C@@H]1c2nn[nH]c2C[C@@H]2CCC[C@]21N

| conformer | shape | relative energy (kcal/mol) |
| --- | --- | --- |
| 1 | C1-N2-C3-C4 -148°; C13-C14-N15-H31 -175° | 0.00 |
| 2 | C1-N2-C3-C4 -73°; C13-C14-N15-H31 66° | 2.56 |
| 3 | C1-N2-C3-C4 -68°; C13-C14-N15-H31 -164° | 3.35 |
| 4 | C1-N2-C3-C4 -176°; C13-C14-N15-H31 58° | 4.65 |

### CN[C@@H]1c2nn[nH]c2C[C@H]2CCC[C@]21N

| conformer | shape | relative energy (kcal/mol) |
| --- | --- | --- |
| 1 | C1-N2-C3-C4 -83°; C13-C14-N15-H31 60° | 0.00 |
| 2 | C1-N2-C3-C4 47°; C13-C14-N15-H31 155°; hydrogen bond N15-H···N2 2.18 Å | 2.09 |
| 3 | C1-N2-C3-C4 -62°; C13-C14-N15-H31 -170° | 2.71 |
| 4 | C1-N2-C3-C4 -77°; C13-C14-N15-H31 -180° | 3.17 |

### CN[C@@H]1c2nnsc2[C@@H](NC(C)=O)C[C@@]1(Cl)CCc1nn[nH]n1

| conformer | shape | relative energy (kcal/mol) |
| --- | --- | --- |
| 1 | C1-N2-C3-C4 -81°; C8-C9-N10-C11 61°; C9-N10-C11-C12 176°; C14-C15-C17-C18 -42°; C15-C17-C18-C19 -59° | 0.00 |
| 2 | C1-N2-C3-C4 -82°; C8-C9-N10-C11 -158°; C9-N10-C11-C12 -175°; C14-C15-C17-C18 -62°; C15-C17-C18-C19 -178° | 0.19 |
| 3 | C1-N2-C3-C4 -84°; C8-C9-N10-C11 -150°; C9-N10-C11-C12 -175°; C14-C15-C17-C18 -177°; C15-C17-C18-C19 179° | 0.63 |
| 4 | C1-N2-C3-C4 -80°; C8-C9-N10-C11 -131°; C9-N10-C11-C12 -178°; C14-C15-C17-C18 -42°; C15-C17-C18-C19 -59° | 0.80 |
| 5 | C1-N2-C3-C4 -85°; C8-C9-N10-C11 58°; C9-N10-C11-C12 -178°; C14-C15-C17-C18 -176°; C15-C17-C18-C19 172° | 1.31 |

### CN[C@@H]1c2nnsc2[C@@H](NC(C)=O)C[C@]1(Cl)CCc1nn[nH]n1

| conformer | shape | relative energy (kcal/mol) |
| --- | --- | --- |
| 1 | C1-N2-C3-C4 -57°; C8-C9-N10-C11 -156°; C9-N10-C11-C12 -171°; C14-C15-C17-C18 -179°; C15-C17-C18-C19 170° | 0.00 |
| 2 | C1-N2-C3-C4 -152°; C8-C9-N10-C11 -79°; C9-N10-C11-C12 -177°; C14-C15-C17-C18 -78°; C15-C17-C18-C19 81°; hydrogen bond N2-H···N5 2.21 Å | 1.12 |
| 3 | C1-N2-C3-C4 -56°; C8-C9-N10-C11 -155°; C9-N10-C11-C12 -174°; C14-C15-C17-C18 66°; C15-C17-C18-C19 -176° | 1.31 |
| 4 | C1-N2-C3-C4 -82°; C8-C9-N10-C11 -158°; C9-N10-C11-C12 -175°; C14-C15-C17-C18 50°; C15-C17-C18-C19 178° | 1.72 |
| 5 | C1-N2-C3-C4 -93°; C8-C9-N10-C11 -149°; C9-N10-C11-C12 -175°; C14-C15-C17-C18 44°; C15-C17-C18-C19 67° | 2.53 |

### CN[C@@H]1c2nnsc2[C@H](NC(C)=O)C[C@@]1(Cl)CCc1nn[nH]n1

| conformer | shape | relative energy (kcal/mol) |
| --- | --- | --- |
| 1 | C1-N2-C3-C4 -83°; C8-C9-N10-C11 153°; C9-N10-C11-C12 173°; C14-C15-C17-C18 -62°; C15-C17-C18-C19 178° | 0.00 |
| 2 | C1-N2-C3-C4 -83°; C8-C9-N10-C11 154°; C9-N10-C11-C12 172°; C14-C15-C17-C18 45°; C15-C17-C18-C19 66° | 0.25 |
| 3 | C1-N2-C3-C4 -123°; C8-C9-N10-C11 146°; C9-N10-C11-C12 173°; C14-C15-C17-C18 55°; C15-C17-C18-C19 171° | 1.60 |
| 4 | C1-N2-C3-C4 -94°; C8-C9-N10-C11 174°; C9-N10-C11-C12 166°; C14-C15-C17-C18 -75°; C15-C17-C18-C19 63° | 2.41 |
| 5 | C1-N2-C3-C4 -83°; C8-C9-N10-C11 148°; C9-N10-C11-C12 173°; C14-C15-C17-C18 -178°; C15-C17-C18-C19 74° | 2.70 |

### CN[C@@H]1c2noc(C(N)=O)c2[C@@H]2CCCCC[C@H]12

| conformer | shape | relative energy (kcal/mol) |
| --- | --- | --- |
| 1 | C1-N2-C3-C4 -69°; O6-C7-C8-N9 1°; C7-C8-N9-H24 1° | 0.00 |
| 2 | C1-N2-C3-C4 -150°; O6-C7-C8-N9 2°; C7-C8-N9-H24 0° | 1.19 |
| 3 | C1-N2-C3-C4 -71°; O6-C7-C8-N9 -4°; C7-C8-N9-H24 178° | 1.52 |
| 4 | C1-N2-C3-C4 -70°; O6-C7-C8-N9 -1°; C7-C8-N9-H24 179° | 1.97 |
| 5 | C1-N2-C3-C4 -166°; O6-C7-C8-N9 -1°; C7-C8-N9-H24 0° | 2.47 |